## Conformers (computed, isolated molecules, atoms numbered as in the SMILES, hydrogens last, ±0.4 kJ/mol)

### C1CC[C@H]2S[C@H]3NCCC[C@@H]3C[C@@H]2C1

| conformer | shape | energy above the lowest (kJ/mol) |
| --- | --- | --- |
| 1 | differs in other angles | 0.00 |
| 2 | differs in other angles | 4.73 |
| 3 | differs in other angles | 29.45 |

### CC(C)N(c1nc[nH]n1)[C@H](N)c1nnn[nH]1

| conformer | shape | energy above the lowest (kJ/mol) |
| --- | --- | --- |
| 1 | C1-C2-N4-C5 124°; C2-N4-C5-N6 7°; C2-N4-C10-N11 -125°; N4-C10-N11-H27 -56°; N4-C10-C12-N13 -114°; hydrogen bond N11-H···N9 2.29 Å; hydrogen bond N16-H···N9 2.12 Å | 0.00 |
| 2 | C1-C2-N4-C5 143°; C2-N4-C5-N6 -6°; C2-N4-C10-N11 -104°; N4-C10-N11-H27 171°; N4-C10-C12-N13 -125°; hydrogen bond N16-H···N9 2.07 Å | 0.45 |
| 3 | C1-C2-N4-C5 -75°; C2-N4-C5-N6 -152°; C2-N4-C10-N11 -151°; N4-C10-N11-H27 61°; N4-C10-C12-N13 -106°; hydrogen bond N11-H···N6 2.22 Å; hydrogen bond N16-H···N6 2.17 Å | 2.63 |
| 4 | C1-C2-N4-C5 -67°; C2-N4-C5-N6 -179°; C2-N4-C10-N11 -106°; N4-C10-N11-H27 167°; N4-C10-C12-N13 -124°; hydrogen bond N16-H···N6 2.06 Å | 4.53 |

### FC(F)[C@H]1CCS[C@H](C(F)(F)F)C1

| conformer | shape | energy above the lowest (kJ/mol) |
| --- | --- | --- |
| 1 | F1-C2-C4-C5 177°; S7-C8-C9-F10 178°; C2 on C4 equatorial; C9 on C8 axial | 0.00 |
| 2 | F1-C2-C4-C5 56°; S7-C8-C9-F10 57°; C2 on C4 axial; C9 on C8 equatorial | 9.67 |
| 3 | F1-C2-C4-C5 -63°; S7-C8-C9-F10 171° | 18.23 |
| 4 | F1-C2-C4-C5 62°; S7-C8-C9-F10 -57° | 22.78 |